# Enthalpies of isomers (computed, gas phase, 298.15 K, ±0.3 kcal/mol)

## C5H6ClNO3

{"isomer": "NC(=O)CC(=O)/C=C(\\O)Cl", "enthalpy_above_the_lowest_of_these_kcal_per_mol": 0.0}
{"isomer": "NC(=O)CC(=O)/C=C(/O)Cl", "enthalpy_above_the_lowest_of_these_kcal_per_mol": 11.3}

## C6H9BF2O3

{"isomer": "C=CO[C@H](/C=C/C(F)F)B(O)O", "enthalpy_above_the_lowest_of_these_kcal_per_mol": 0.0}
{"isomer": "C=CO[C@H](/C=C\\C(F)F)B(O)O", "enthalpy_above_the_lowest_of_these_kcal_per_mol": 2.7}

## C13H24F2N2O2S

{"isomer": "N[C@H]1C[C@@](F)(N(O)CCO)C[C@H]1CS[C@H]1CCC[C@@H]1F", "enthalpy_above_the_lowest_of_these_kcal_per_mol": 0.0}
{"isomer": "N[C@H]1C[C@@](F)(N(O)CCO)C[C@H]1CS[C@H]1CCC[C@H]1F", "enthalpy_above_the_lowest_of_these_kcal_per_mol": 0.3}
{"isomer": "N[C@H]1C[C@@](F)(N(O)CCO)C[C@H]1CS[C@@H]1CCC[C@@H]1F", "enthalpy_above_the_lowest_of_these_kcal_per_mol": 1.2}
{"isomer": "N[C@H]1C[C@](F)(N(O)CCO)C[C@H]1CS[C@@H]1CCC[C@@H]1F", "enthalpy_above_the_lowest_of_these_kcal_per_mol": 1.7}

## C6H8O2

{"isomer": "C=CC(=O)CCC=O", "enthalpy_above_the_lowest_of_these_kcal_per_mol": 0.0}
{"isomer": "CC1=C[C@H]1CC(=O)O", "enthalpy_above_the_lowest_of_these_kcal_per_mol": 19.1}
{"isomer": "CC(=O)CC#CCO", "enthalpy_above_the_lowest_of_these_kcal_per_mol": 25.0}
{"isomer": "CC#C[C@H](O)/C=C\\O", "enthalpy_above_the_lowest_of_these_kcal_per_mol": 33.7}